Computed electron affinities of radicals (gas phase, 298.15 K, ±0.5 kcal/mol)

| radical | anion | electron affinity (kcal/mol) |
| --- | --- | --- |
| CC(=O)[CH]SCN | CC(=O)[CH-]SCN | 48.1 |
| [CH2]C(=O)CSCN | [CH2-]C(=O)CSCN | 54.1 |
| N#C[CH]C=CC(N)=O | N#C[CH-]C=CC(N)=O | 56.4 |
| N#CCC=CC([NH])=O | N#CCC=CC([NH-])=O | 74.5 |
| [C]#Cc1coc(SC)n1 | [C-]#Cc1coc(SC)n1 | 74.6 |